Tautomeric equilibria, computed (gas phase, 298.15 K, ±0.4 kcal/mol)

{"tautomer_a": "CC(=O)OCN=CCN", "tautomer_b": "C=C(O)OCN=CCN", "delta_h_a_to_b_kcal_per_mol": 26.7, "delta_g_a_to_b_kcal_per_mol": 27.3, "b_at_equilibrium": "<1"}
{"tautomer_a": "C[Si](C)(C)CC=S", "tautomer_b": "C[Si](C)(C)C=CS", "delta_h_a_to_b_kcal_per_mol": 1.2, "delta_g_a_to_b_kcal_per_mol": 0.9, "b_at_equilibrium": 19}
{"tautomer_a": "CCc1c[nH]c(Cl)n1", "tautomer_b": "CCc1cnc(Cl)[nH]1", "delta_h_a_to_b_kcal_per_mol": 0.8, "delta_g_a_to_b_kcal_per_mol": 0.7, "b_at_equilibrium": 23}